**Bond dissociation enthalpies of CCC=NCO, computed (isolated molecules, 298.15 K, from a machine-learned potential, ±1.8 kJ/mol)**

| bond | radicals formed | bond dissociation enthalpy (kJ/mol) |
| --- | --- | --- |
| O-H | CCC=NC[O] + [H] | 434 |
| C-H | [CH2]CC=NCO + [H] | 424 |
| C-H | CC[C]=NCO + [H] | 405 |
| C-C | [CH2]C + [CH]=NCO | 377 |
| C-H | C[CH]C=NCO + [H] | 363 |
| C-O | [CH2]N=CCC + [OH] | 357 |
| C-H | CCC=N[CH]O + [H] | 330 |
| C-C | [CH3] + [CH2]C=NCO | 329 |
| C-N | CCC=[N] + [CH2]O | 311 |